Vibrations, computed (isolated molecules, harmonic)

**O=C(Cc1ccc(C#CC2CC2)nc1)c1ccccc1, C18H15NO**

Frequencies (harmonic, cm-1): 8, 16, 29, 39, 44, 61, 88, 132, 147, 172, 201, 246, 290, 348, 362, 394, 408, 425, 431, 471, 482, 504, 545, 555, 587, 624, 631, 663, 700, 720, 744, 771, 784, 803, 829, 840, 862, 864, 874, 904, 942, 953, 959, 990, 999, 1000, 1016, 1018, 1040, 1044, 1060, 1064, 1084, 1104, 1122, 1132, 1151, 1170, 1176, 1199, 1208, 1216, 1232, 1259, 1297, 1300, 1315, 1321, 1336, 1353, 1404, 1424, 1472, 1482, 1485, 1509, 1519, 1530, 1597, 1630, 1642, 1648, 1734, 2297, 3063, 3118, 3143, 3154, 3159, 3182, 3184, 3186, 3196, 3204, 3212, 3212, 3215, 3246, 3258
Zero-point energy: 175.5 kcal/mol
Entropy at 298.15 K (vibrations below 60 cm^-1 counted as 60): 570.1 J/(mol K)
Rotational constants (GHz): 0.702, 0.131, 0.120

**C[P@]([C@H](CO)NN)[C@@]1(/C=N/OC(F)F)C[C@H]2CCC[C@]2(Cl)C1, C13H23ClF2N3O2P**

Frequencies (harmonic, cm-1): 18, 21, 33, 41, 58, 66, 73, 79, 91, 125, 127, 152, 173, 182, 200, 206, 210, 220, 227, 245, 258, 288, 297, 319, 323, 330, 344, 368, 406, 428, 431, 481, 505, 523, 572, 591, 610, 631, 632, 662, 691, 709, 734, 746, 770, 814, 828, 868, 887, 891, 904, 907, 922, 958, 960, 970, 991, 1001, 1005, 1013, 1020, 1040, 1090, 1100, 1105, 1108, 1134, 1148, 1150, 1164, 1168, 1181, 1186, 1190, 1200, 1224, 1251, 1254, 1266, 1279, 1280, 1286, 1301, 1306, 1321, 1326, 1333, 1347, 1355, 1358, 1372, 1392, 1406, 1410, 1439, 1466, 1483, 1485, 1489, 1496, 1497, 1515, 1520, 1525, 1669, 1678, 2984, 2999, 3037, 3039, 3045, 3049, 3054, 3068, 3068, 3076, 3099, 3109, 3120, 3120, 3123, 3133, 3144, 3148, 3150, 3449, 3536, 3565, 3859
Zero-point energy: 232.2 kcal/mol
Entropy at 298.15 K (vibrations below 60 cm^-1 counted as 60): 690.7 J/(mol K)
Rotational constants (GHz): 0.209, 0.202, 0.120

**C[P@]([C@@H](CO)NN)[C@]1(/C=N/OC(F)F)C[C@H]2CCC[C@@]2(Cl)C1, C13H23ClF2N3O2P**

Frequencies (harmonic, cm-1): 20, 24, 32, 42, 54, 66, 74, 78, 89, 115, 138, 161, 177, 192, 206, 208, 222, 239, 244, 267, 272, 280, 301, 324, 342, 348, 379, 405, 414, 437, 468, 500, 508, 584, 595, 602, 636, 666, 674, 683, 716, 719, 774, 785, 793, 816, 844, 870, 873, 890, 897, 908, 910, 915, 967, 977, 981, 995, 1014, 1022, 1025, 1065, 1072, 1083, 1100, 1112, 1115, 1121, 1147, 1164, 1168, 1182, 1194, 1222, 1225, 1243, 1247, 1250, 1255, 1269, 1294, 1310, 1314, 1321, 1325, 1342, 1344, 1349, 1354, 1368, 1377, 1382, 1394, 1406, 1462, 1473, 1484, 1487, 1494, 1496, 1498, 1501, 1513, 1518, 1660, 1669, 3023, 3032, 3034, 3040, 3046, 3056, 3062, 3074, 3077, 3090, 3105, 3106, 3115, 3117, 3118, 3122, 3129, 3138, 3144, 3446, 3500, 3581, 3705
Zero-point energy: 233.0 kcal/mol
Entropy at 298.15 K (vibrations below 60 cm^-1 counted as 60): 681.5 J/(mol K)
Rotational constants (GHz): 0.218, 0.198, 0.129

**C[C@H]1CN(C(C)(C)C)CO1, C8H17NO**

Frequencies (harmonic, cm-1): 24, 77, 113, 197, 220, 234, 266, 268, 296, 310, 344, 360, 371, 463, 480, 492, 550, 646, 798, 862, 889, 927, 933, 943, 958, 973, 1038, 1046, 1063, 1084, 1127, 1159, 1166, 1172, 1197, 1230, 1247, 1261, 1287, 1300, 1337, 1362, 1396, 1398, 1406, 1423, 1429, 1434, 1484, 1490, 1493, 1497, 1506, 1509, 1512, 1514, 1527, 1560, 2957, 2966, 3014, 3036, 3037, 3042, 3044, 3050, 3102, 3111, 3113, 3118, 3119, 3122, 3123, 3126, 3133
Zero-point energy: 154.2 kcal/mol
Entropy at 298.15 K (vibrations below 60 cm^-1 counted as 60): 429.4 J/(mol K)
Rotational constants (GHz): 2.577, 0.847, 0.764

**C[S@](=O)[C@H](N)C(=O)NCC1CC1, C7H14N2O2S**

Frequencies (harmonic, cm-1): 41, 50, 75, 92, 95, 177, 209, 232, 246, 271, 278, 301, 317, 344, 361, 383, 458, 569, 611, 689, 704, 740, 769, 794, 803, 815, 863, 893, 930, 953, 976, 992, 1046, 1055, 1065, 1087, 1106, 1128, 1140, 1151, 1202, 1203, 1230, 1240, 1296, 1315, 1325, 1392, 1401, 1416, 1464, 1470, 1478, 1493, 1526, 1610, 1650, 1750, 3042, 3046, 3056, 3118, 3142, 3148, 3152, 3162, 3171, 3229, 3241, 3480, 3503, 3614
Zero-point energy: 136.3 kcal/mol
Entropy at 298.15 K (vibrations below 60 cm^-1 counted as 60): 482.2 J/(mol K)
Rotational constants (GHz): 1.279, 0.589, 0.469

**N#C[C@H]1[C@H](NC(=O)C2COC2)[C@H](C(N)=O)[C@H]1SCc1nn[nH]n1, C12H15N7O3S**

Frequencies (harmonic, cm-1): 16, 35, 52, 57, 75, 84, 99, 103, 108, 118, 128, 132, 144, 187, 195, 213, 240, 246, 291, 322, 350, 382, 390, 411, 428, 444, 512, 527, 541, 561, 586, 612, 628, 673, 695, 711, 733, 751, 764, 772, 799, 807, 833, 862, 868, 887, 898, 937, 961, 1004, 1010, 1015, 1038, 1044, 1049, 1055, 1060, 1079, 1097, 1119, 1136, 1162, 1166, 1172, 1189, 1191, 1198, 1207, 1226, 1229, 1260, 1261, 1268, 1277, 1308, 1312, 1314, 1333, 1348, 1378, 1379, 1402, 1418, 1456, 1493, 1517, 1539, 1542, 1575, 1653, 1728, 1745, 2287, 3045, 3052, 3067, 3075, 3114, 3119, 3128, 3135, 3138, 3143, 3148, 3540, 3571, 3658, 3678
Zero-point energy: 183.0 kcal/mol
Entropy at 298.15 K (vibrations below 60 cm^-1 counted as 60): 640.8 J/(mol K)
Rotational constants (GHz): 0.416, 0.151, 0.130